Effects of one substituent, computed (isolated molecules, 298.15 K, machine-learned potential, ±0.5 kcal/mol)

Bond dissociation enthalpy

substituent	molecule	product	bond dissociation enthalpy (kcal/mol)
benzyl	CC(=O)CNC(=O)CCc1ccccc1	[CH2]C(C)=O + [NH]C(=O)CCc1ccccc1	91.2
ethyl	CCCC(=O)NCC(C)=O	CCCC([NH])=O + [CH2]C(C)=O	91.8
4-methoxyphenyl	COc1ccc(CC(=O)NCC(C)=O)cc1	COc1ccc(CC([NH])=O)cc1 + [CH2]C(C)=O	92.4
vinyl	C=CCC(=O)NCC(C)=O	C=CCC([NH])=O + [CH2]C(C)=O	92.5
aminomethyl	CC(=O)CNC(=O)CCN	[CH2]C(C)=O + [NH]C(=O)CCN	92.6
formyl	CC(=O)CNC(=O)CC=O	[CH2]C(C)=O + [NH]C(=O)CC=O	92.7
trifluoromethoxy	CC(=O)CNC(=O)COC(F)(F)F	[CH2]C(C)=O + [NH]C(=O)COC(F)(F)F	95.1
fluoro	CC(=O)CNC(=O)CF	[CH2]C(C)=O + [NH]C(=O)CF	95.4

Deprotonation enthalpy

substituent	molecule	product	deprotonation enthalpy (kcal/mol)
trifluoromethoxy	CCC(=O)C(O)OC(F)(F)F	C[CH-]C(=O)C(O)OC(F)(F)F	343.9
mercapto	CCC(=O)C(O)S	C[CH-]C(=O)C(O)S	351.5
allyl	C=CCC(O)C(=O)CC	C=CCC(O)C(=O)[CH-]C	354.9
isopropenyl	C=C(C)C(O)C(=O)CC	C=C(C)C(O)C(=O)[CH-]C	354.9
trimethylsilyl	CCC(=O)C(O)[Si](C)(C)C	C[CH-]C(=O)C(O)[Si](C)(C)C	356.8
4-aminophenyl	CCC(=O)C(O)c1ccc(N)cc1	C[CH-]C(=O)C(O)c1ccc(N)cc1	356.8
H	CCC(=O)CO	C[CH-]C(=O)CO	359.1

Imine formation with methylamine with CN

substituent	molecule	product	reaction enthalpy (kcal/mol)
H	CC(=O)P(C)C	CN=C(C)P(C)C + O	-3.7
methylthio	CSCC(=O)P(C)C	CN=C(CSC)P(C)C + O	-1.6
2-thienyl	CP(C)C(=O)Cc1cccs1	CN=C(Cc1cccs1)P(C)C + O	-1.6
cyclopropyl	CP(C)C(=O)CC1CC1	CN=C(CC1CC1)P(C)C + O	-1.0
4-chlorophenyl	CP(C)C(=O)Cc1ccc(Cl)cc1	CN=C(Cc1ccc(Cl)cc1)P(C)C + O	-1.0
carboxymethyl	CP(C)C(=O)CCC(=O)O	CN=C(CCC(=O)O)P(C)C + O	-0.2
trimethylsilyl	CP(C)C(=O)C[Si](C)(C)C	CN=C(C[Si](C)(C)C)P(C)C + O	0.0